Isomers (computed, isolated molecules, 298.15 K, from a machine-learned potential, ±0.9 kJ/mol)

C10H11ClO

| isomer | relative enthalpy (kJ/mol) |
| --- | --- |
| ClC/C=C(/c1ccco1)C1CC1 | 0 |
| ClC/C=C(\c1ccco1)C1CC1 | 5 |

C12H11N3O

| isomer | relative enthalpy (kJ/mol) |
| --- | --- |
| O/N=C/c1ccc2nc3c(cc2c1)NCC3 | 0 |
| O/N=C\c1ccc2nc3c(cc2c1)NCC3 | 10 |

C11H14

| isomer | relative enthalpy (kJ/mol) |
| --- | --- |
| C#C[C@H]1CCC=C[C@@H]1CC=C | 0 |
| C#C[C@H]1CCC=C[C@H]1CC=C | 2 |